Calculated enthalpies of isomers (isolated molecules, 298.15 K):

**C4H8N2OS (±0.18 kcal/mol)**

isomer	relative enthalpy (kcal/mol)
C1N[C@H]2CSO[C@H]2N1	0.0
C1N[C@H]2OSC[C@@H]2N1	16.4

**C6H9NO4 (±0.2 kcal/mol)**

isomer	relative enthalpy (kcal/mol)
CC(=O)C/C=C(\O)C[N+](=O)[O-]	0.0
CC(=O)C/C=C(/O)C[N+](=O)[O-]	2.9

**C10H10O2 (±0.5 kcal/mol)**

isomer	relative enthalpy (kcal/mol)
CC(=O)/C=C/Oc1ccccc1	0.0
COc1ccc(C(C)=C=O)cc1	8.6
C=C[C@H]1O[C@H]1Oc1ccccc1	26.9
COc1ccc([C@H]2CC2=O)cc1	29.6
CC#CCO/C=C/c1ccco1	55.0
C#CCCC(=O)O[C@H](C#C)C=C	73.3